Calculated reaction energies (gas phase, 298.15 K, ±0.6 kcal/mol):

reaction: ΔH (kcal/mol); ΔG (kcal/mol)
CCCCN=O + C = CC + CCCN=O: 2.7; 2.0
CCCCN=O + C = CCCC + CN=O: 3.9; 2.6
CCCCN=O + ClCl = CCC(Cl)CN=O + Cl: -29.9; -29.1
CCCCN=O + ClCl = CCCC(Cl)N=O + Cl: -28.6; -28.1
CN(C)C(CS(C)=O)N=O + ClCl = CN(C)C(Cl)(CS(C)=O)N=O + Cl: -32.6; -31.6
CN(C)C(CS(C)=O)N=O + C = CCS(C)=O + CN(C)CN=O: 4.0; 1.6
CN(C)C(CS(C)=O)N=O + C = CC(N=O)N(C)C + CS(C)=O: 1.8; -0.8
CN(C)C(CS(C)=O)N=O + ClCl = CN(C)C(N=O)C(Cl)S(C)=O + Cl: -25.3; -24.6
CN(C)CCN=O + ClCl = CN(C)CC(Cl)N=O + Cl: -28.3; -27.9
CN(C)CCN=O + ClCl = CN(CCl)CCN=O + Cl: -34.4; -33.7
CN(C)CCN=O + C = CCN=O + CN(C)C: 2.4; 1.3
CN(C)CCN=O + C = CCN(C)C + CN=O: 3.4; 1.4
COC(=O)CC(N=O)NC(C)=O + O = CC(=O)O + COC(=O)CC(N)N=O: 3.2; 1.9
COC(=O)CC(N=O)NC(C)=O + ClCl = COC(=O)C(Cl)C(N=O)NC(C)=O + Cl: -23.6; -22.8
COC(=O)CC(N=O)NC(C)=O + ClCl = CC(=O)NC(CC(=O)OCCl)N=O + Cl: -27.7; -26.9
COC(=O)CC(N=O)NC(C)=O + C = CCC(N=O)NC(C)=O + COC=O: 9.5; 7.1
COC(=O)CC(N=O)NC(C)=O + O = CC(=O)NC(CC(=O)O)N=O + CO: 7.7; 6.2
COC(=O)CC(N=O)[N+](=O)[O-] + 3 [H][H] = COC(=O)CC(N)N=O + 2 O: -113.9; -109.9
COC(=O)CC(N=O)[N+](=O)[O-] + ClCl = O=NC(CC(=O)OCCl)[N+](=O)[O-] + Cl: -27.4; -26.5
COC(=O)CC(N=O)[N+](=O)[O-] + C = CCC(N=O)[N+](=O)[O-] + COC=O: 7.5; 5.4
COC(=O)CC(N=O)[N+](=O)[O-] + ClCl = COC(=O)CC(Cl)(N=O)[N+](=O)[O-] + Cl: -22.7; -21.6
COC(=O)CC(N=O)[N+](=O)[O-] + O = CO + O=NC(CC(=O)O)[N+](=O)[O-]: 5.6; 4.2
COC(=O)CC(N=O)[N+](=O)[O-] + C = CCC(=O)OC + O=NC[N+](=O)[O-]: 5.6; 3.2
COC(=O)CCN=O + ClCl = COC(=O)CC(Cl)N=O + Cl: -26.4; -26.0
COC(=O)CCN=O + C = CCCN=O + COC=O: 10.1; 7.5
COC(=O)CCN=O + ClCl = O=NCCC(=O)OCCl + Cl: -27.0; -26.8
COC(=O)CCN=O + O = CO + O=NCCC(=O)O: 5.1; 3.9
COC(=O)CCN=O + C = CCC(=O)OC + CN=O: 4.0; 1.3
COC(CN)N=O + C = CCN + COCN=O: 7.9; 5.8
COC(CN)N=O + C = CN + COC(C)N=O: 4.7; 2.7
COC(CN)N=O + ClCl = COC(Cl)(CN)N=O + Cl: -31.5; -30.9
COC(CN)N=O + ClCl = NCC(N=O)OCCl + Cl: -29.2; -29.0
COCC(C)N=O + ClCl = COCC(C)(Cl)N=O + Cl: -29.9; -28.9
COCC(C)N=O + C = CC + COCCN=O: 5.7; 4.9
COCC(C)N=O + ClCl = COC(Cl)C(C)N=O + Cl: -33.2; -32.4
COCC(C)N=O + C = CCN=O + CCOC: 4.0; 2.3